Calculated reaction energies (isolated molecules, 298.15 K, from a machine-learned potential, ±0.6 kcal/mol)

reaction: type, ΔH (kcal/mol), Gibbs energy of reaction (kcal/mol), log10 K
NCc1cccnc1O + C ⇌ CN + Cc1cccnc1O: exchange of groups with methane, 4.2, 2.0, -1.5
NCc1cccnc1O + ClCl ⇌ NC(Cl)c1cccnc1O + Cl: chlorination of a saturated carbon, -33.2, -32.4, 23.8
NCc1cccnc1O + ClCl ⇌ NCc1c(Cl)ccnc1O + Cl: chlorination of the aromatic ring, -28.7, -27.7, 20.3
NCc1cccnc1O + O[N+](=O)[O-] ⇌ NCc1cc([N+](=O)[O-])cnc1O + O: nitration of the aromatic ring with nitric acid, -29.8, -27.9, 20.5
NCc1cccnc1S + ClCl ⇌ NCc1ccc(Cl)nc1S + Cl: chlorination of the aromatic ring, -30.5, -30.3, 22.2
NCc1cccnc1S + O[N+](=O)[O-] ⇌ NCc1cc([N+](=O)[O-])cnc1S + O: nitration of the aromatic ring with nitric acid, -29.1, -27.9, 20.4
NCc1cccnc1S + ClCl ⇌ NC(Cl)c1cccnc1S + Cl: chlorination of a saturated carbon, -32.1, -31.3, 23.0
NCc1cccnc1S + O[N+](=O)[O-] ⇌ NCc1ccc([N+](=O)[O-])nc1S + O: nitration of the aromatic ring with nitric acid, -29.0, -27.8, 20.4